Geometry and vibrations of O=CCCCl, C3H5ClO (calculated, isolated molecules, Å, at the energy minimum)

10
C3H5ClO
Cl -0.153 2.616 -0.173
H 0.809 0.097 -1.261
O 0.134 -1.719 1.151
C -0.023 -0.060 -0.570
H -0.860 0.848 1.201
C -0.021 0.980 0.527
H 0.897 0.948 1.104
H 0.076 -2.263 -0.781
C 0.071 -1.458 -0.026
H -0.931 0.011 -1.174

Vibrational wavenumbers, cm⁻¹: 85, 175, 180, 294, 638, 680, 823, 861, 912, 1064, 1098, 1187, 1276, 1307, 1380, 1418, 1464, 1501, 1778, 2941, 3044, 3082, 3112, 3173
Zero-point energy: 200 kJ/mol
Entropy at 298.15 K (vibrations below 60 cm^-1 counted as 60): 323.8 J/(mol K)
Rotational constants (GHz): 16.484, 1.651, 1.529